Conformers, computed (isolated molecules, atoms numbered as in the SMILES, hydrogens last, ±0.4 kJ/mol)

C=C[C@H](S)OC/C=C\OC(C)=O

conformer,shape,ΔE (kJ/mol)
1,C1-C2-C3-S4 -18°; C2-C3-S4-H17 -50°; C2-C3-O5-C6 -165°; C3-O5-C6-C7 69°; O5-C6-C7-C8 -103°,0.0
2,C1-C2-C3-S4 -109°; C2-C3-S4-H17 -53°; C2-C3-O5-C6 -168°; C3-O5-C6-C7 176°; O5-C6-C7-C8 133°,5.1
3,C1-C2-C3-S4 -17°; C2-C3-S4-H17 -53°; C2-C3-O5-C6 -163°; C3-O5-C6-C7 179°; O5-C6-C7-C8 -125°,6.0
4,C1-C2-C3-S4 -114°; C2-C3-S4-H17 71°; C2-C3-O5-C6 -165°; C3-O5-C6-C7 70°; O5-C6-C7-C8 -115°,6.2
5,C1-C2-C3-S4 -126°; C2-C3-S4-H17 176°; C2-C3-O5-C6 53°; C3-O5-C6-C7 171°; O5-C6-C7-C8 -127°,11.9

CC(=O)/N=C\N

conformer,shape,ΔE (kJ/mol)
1,C1-C2-N4-C5 180°; N4-C5-N6-H11 180°; hydrogen bond N6-H···O3 1.88 Å,0.0
2,C1-C2-N4-C5 178°; N4-C5-N6-H11 1°; hydrogen bond N6-H···O3 1.87 Å,0.2

12
CC(=O)/N=C\N conformer 1, 0.0 kJ/mol
C 1.743 1.182 0.312
C 0.633 0.282 -0.148
O 0.690 -0.300 -1.228
N -0.413 0.197 0.765
C -1.430 -0.557 0.468
N -1.628 -1.292 -0.630
H 2.530 1.218 -0.433
H 1.346 2.179 0.497
H 2.133 0.814 1.260
H -2.232 -0.607 1.197
H -2.465 -1.834 -0.724
H -0.905 -1.281 -1.336

12
CC(=O)/N=C\N conformer 2, 0.2 kJ/mol
C -0.866 -1.272 -1.470
C -0.131 -0.605 -0.345
O 0.524 -1.257 0.464
N -0.292 0.777 -0.330
C 0.269 1.452 0.629
N 1.005 0.997 1.646
H -1.937 -1.188 -1.286
H -0.586 -2.318 -1.535
H -0.661 -0.754 -2.405
H 0.129 2.528 0.617
H 1.170 0.001 1.694
H 1.376 1.638 2.321

CS(=O)(=O)CNC(=O)c1cccc(S(C)(=O)=O)c1

conformer,shape,ΔE (kJ/mol)
1,C1-S2-C5-N6 -71°; S2-C5-N6-C7 95°; C5-N6-C7-O8 4°; N6-C7-C9-C10 165°; C12-C13-S14-C15 -88°,0.0
2,C1-S2-C5-N6 69°; S2-C5-N6-C7 -96°; C5-N6-C7-O8 -3°; N6-C7-C9-C10 -159°; C12-C13-S14-C15 -85°,0.1
3,C1-S2-C5-N6 72°; S2-C5-N6-C7 -95°; C5-N6-C7-O8 -3°; N6-C7-C9-C10 -158°; C12-C13-S14-C15 -89°,0.2
4,C1-S2-C5-N6 70°; S2-C5-N6-C7 -97°; C5-N6-C7-O8 -5°; N6-C7-C9-C10 23°; C12-C13-S14-C15 99°,1.4
5,C1-S2-C5-N6 -73°; S2-C5-N6-C7 94°; C5-N6-C7-O8 5°; N6-C7-C9-C10 -21°; C12-C13-S14-C15 91°,3.3

O=C(C[SiH3])[C@H](O)c1ccccc1

conformer,shape,ΔE (kJ/mol)
1,O1-C2-C3-Si4 83°; O1-C2-C5-O6 1°; C2-C5-O6-H19 3°; C2-C5-C7-C8 -103°; hydrogen bond O6-H···O1 1.96 Å,0.0
2,O1-C2-C3-Si4 -94°; O1-C2-C5-O6 1°; C2-C5-O6-H19 2°; C2-C5-C7-C8 -103°; hydrogen bond O6-H···O1 1.95 Å,3.8
3,O1-C2-C3-Si4 -24°; O1-C2-C5-O6 1°; C2-C5-O6-H19 3°; C2-C5-C7-C8 -102°; hydrogen bond O6-H···O1 1.97 Å,8.1

COCC[C@H](F)Oc1ccccc1

conformer,shape,ΔE (kJ/mol)
1,C1-O2-C3-C4 -178°; O2-C3-C4-C5 60°; C3-C4-C5-F6 -177°; C4-C5-O7-C8 -163°; C5-O7-C8-C9 -21°,0.0
2,C1-O2-C3-C4 -179°; O2-C3-C4-C5 62°; C3-C4-C5-F6 -175°; C4-C5-O7-C8 -163°; C5-O7-C8-C9 162°,0.0
3,C1-O2-C3-C4 178°; O2-C3-C4-C5 -63°; C3-C4-C5-F6 -60°; C4-C5-O7-C8 -165°; C5-O7-C8-C9 -17°,0.7
4,C1-O2-C3-C4 178°; O2-C3-C4-C5 174°; C3-C4-C5-F6 -177°; C4-C5-O7-C8 -164°; C5-O7-C8-C9 162°,6.4
5,C1-O2-C3-C4 -178°; O2-C3-C4-C5 -178°; C3-C4-C5-F6 -59°; C4-C5-O7-C8 -165°; C5-O7-C8-C9 -17°,7.0

CCCO[C@]1(C)O[C@@]1(C)NS(=O)(=O)c1ccccc1

conformer,shape,ΔE (kJ/mol)
1,C1-C2-C3-O4 -63°; C2-C3-O4-C5 169°; C3-O4-C5-C6 63°; O7-C8-N10-S11 159°; C8-N10-S11-O12 57°,0.0
2,C1-C2-C3-O4 178°; C2-C3-O4-C5 168°; C3-O4-C5-C6 63°; O7-C8-N10-S11 159°; C8-N10-S11-O12 -172°,1.1
3,C1-C2-C3-O4 -63°; C2-C3-O4-C5 170°; C3-O4-C5-C6 65°; O7-C8-N10-S11 147°; C8-N10-S11-O12 -150°,3.6
4,C1-C2-C3-O4 64°; C2-C3-O4-C5 -176°; C3-O4-C5-C6 81°; O7-C8-N10-S11 -74°; C8-N10-S11-O12 173°,5.2
5,C1-C2-C3-O4 177°; C2-C3-O4-C5 107°; C3-O4-C5-C6 81°; O7-C8-N10-S11 -73°; C8-N10-S11-O12 -55°,8.6